# Conformers of CN(CC(N)=O)c1ncn[nH]1, calculated (gas phase, atoms numbered as in the SMILES, hydrogens last, ±0.1 kcal/mol)

conformer  shape                                                                                                   relative energy (kcal/mol)
1          C1-N2-C3-C4 67°; N2-C3-C4-N5 85°; C3-C4-N5-H17 -11°; C1-N2-C7-N8 -159°; hydrogen bond N5-H···N8 2.19 Å  0.00
2          C1-N2-C3-C4 -150°; N2-C3-C4-N5 40°; C3-C4-N5-H17 -173°; C1-N2-C7-N8 27°                                 1.44